# Calculated bond dissociation enthalpies (isolated molecules, 298.15 K, ±0.4 kcal/mol)

## C=C=CCCl

bond: radicals formed; bond dissociation enthalpy (kcal/mol)
C-C: [CH]=C=C + [CH2]Cl; 77.6
C-Cl: [CH2]C=C=C + [Cl]; 71.1
C-H: [CH]=C=CCCl + [H]; 90.1
C-H: C=C=[C]CCl + [H]; 90.9
C-H: C=C=C[CH]Cl + [H]; 86.7

## C=C=CCOC

C-C: [CH]=C=C + [CH2]OC; 76.0
C-O: [CH2]C=C=C + C[O]; 72.4
C-O: C=C=CC[O] + [CH3]; 84.0
C-H: [CH]=C=CCOC + [H]; 90.5
C-H: C=C=[C]COC + [H]; 90.0
C-H: C=C=C[CH]OC + [H]; 84.2
C-H: [CH2]OCC=C=C + [H]; 96.4

## C=C=CCl

C-Cl: [CH]=C=C + [Cl]; 70.9
C-H: [CH]=C=CCl + [H]; 88.5
C-H: C=C=[C]Cl + [H]; 94.2

## C=C=CNC(C)=O

C-N: [CH]=C=C + CC([NH])=O; 85.7
C-N: C=C=C[NH] + C[C]=O; 82.3
C-C: C=C=CN[C]=O + [CH3]; 89.0
C-H: [CH]=C=CNC(C)=O + [H]; 85.7
C-H: C=C=[C]NC(C)=O + [H]; 91.8
N-H: C=C=C[N]C(C)=O + [H]; 94.8
C-H: [CH2]C(=O)NC=C=C + [H]; 98.0

## C=C=COC

C-O: [CH]=C=C + C[O]; 75.7
C-O: C=C=C[O] + [CH3]; 63.2
C-H: [CH]=C=COC + [H]; 87.5
C-H: C=C=[C]OC + [H]; 96.4
C-H: [CH2]OC=C=C + [H]; 98.1

## C=C=COC(C)=O

C-O: [CH]=C=C + CC([O])=O; 74.7
C-O: C=C=C[O] + C[C]=O; 75.1
C-C: C=C=CO[C]=O + [CH3]; 95.2
C-H: [CH]=C=COC(C)=O + [H]; 87.9
C-H: C=C=[C]OC(C)=O + [H]; 99.1
C-H: [CH2]C(=O)OC=C=C + [H]; 98.3